Conformers of CC(=O)Nc1ncncc1SCc1nsc(N(C)C)n1 (calculated, gas phase, atoms numbered as in the SMILES, hydrogens last, ±0.1 kcal/mol)

conformer  shape                                                                                              ΔE (kcal/mol)
1          C1-C2-N4-C5 -3°; C2-N4-C5-N6 -3°; C9-C10-S11-C12 90°; C10-S11-C12-C13 57°; S11-C12-C13-N14 88°     0.00
2          C1-C2-N4-C5 0°; C2-N4-C5-N6 -22°; C9-C10-S11-C12 106°; C10-S11-C12-C13 -33°; S11-C12-C13-N14 106°  0.92
3          C1-C2-N4-C5 2°; C2-N4-C5-N6 9°; C9-C10-S11-C12 -98°; C10-S11-C12-C13 36°; S11-C12-C13-N14 82°      1.11
4          C1-C2-N4-C5 -3°; C2-N4-C5-N6 -2°; C9-C10-S11-C12 99°; C10-S11-C12-C13 -74°; S11-C12-C13-N14 -105°  1.83